**Calculated torsional profiles of O=[N+]([O-])c1cccc(CCl)c1 (gas phase, the rest relaxed at each angle, atoms numbered as in the SMILES, hydrogens last, ±0.004 eV)**

O1-N2-C4-C5 angle (degrees),energy (eV)
0,0.000
60,0.153
120,0.152
180,0.000
240,0.152
300,0.153